Calculated tautomers (isolated molecules, 298.15 K, from a machine-learned potential, ±0.5 kcal/mol)

tautomer A: tautomer B | ΔH (A to B) (kcal/mol) | ΔG (A to B) (kcal/mol)
Oc1ccccc1Cc1ccccc1: O=C1CC=CC=C1Cc1ccccc1 | 17.3 | 16.3
C=NOC(=O)CB(O)O: C=NOC(O)=CB(O)O | 15.7 | 16.1
CC(C)(C)C(N)C(=O)OCC(F)(F)F: CC(C)(C)C(=N)C(O)OCC(F)(F)F | 17.6 | 17.6
CC(C)(C)C(N)C(=O)OCC(F)(F)F: CC(C)(C)C(N)=C(O)OCC(F)(F)F | 24.7 | 25.0
N#CNC(=O)NB(O)O: N#CNC(O)=NB(O)O | 20.7 | 20.5
N#CNC(=O)NB(O)O: N#CN=C(O)NB(O)O | 6.1 | 6.7
CC(C)(C)C=CO: CC(C)(C)CC=O | -8.5 | -8.5
CCC(=O)Nc1ccccc1: CC=C(O)Nc1ccccc1 | 23.5 | 23.6
CCC(=O)Nc1ccccc1: CCC(O)=Nc1ccccc1 | 10.7 | 11.0
FC(F)(F)c1ccc(S)s1: FC(F)(F)C1=CCC(=S)S1 | 10.2 | 10.5
O=Cc1ccc2nc(S)[nH]c2c1: O=Cc1ccc2[nH]c(S)nc2c1 | 0.2 | 0.2
O=Cc1ccc2nc(S)[nH]c2c1: O=CC1C=CC2=NC(=S)NC2=C1 | 29.6 | 29.5
O=Cc1ccc2nc(S)[nH]c2c1: OC=c1ccc2c(c1)N=C(S)N=2 | 26.7 | 27.1
O=Cc1ccc2nc(S)[nH]c2c1: O=CC1C=CC2=NC(S)=NC2=C1 | 34.6 | 34.3
NCC=C=CCC(=O)O: NCC=C=CC=C(O)O | 15.0 | 16.7
O=C(O)C1CCN(Cl)C(=O)C1: O=C(O)C1C=C(O)N(Cl)CC1 | 17.7 | 18.0
O=C(O)C1CCN(Cl)C(=O)C1: O=C1CC(=C(O)O)CCN1Cl | 24.3 | 23.8
O=C(O)C1CCN(Cl)C(=O)C1: OC1=CC(=C(O)O)CCN1Cl | 36.9 | 36.7
CC(=O)Oc1ccc2cccc(O)c2c1: C=C(O)Oc1ccc2cccc(O)c2c1 | 24.3 | 24.8